# Calculated conformers of C1CNC[C@@H]2CCNCC[C@@H]2NC1 (gas phase, atoms numbered as in the SMILES, hydrogens last, ±0.4 kJ/mol)

conformer: shape; ΔE (kJ/mol)
1: differs in other angles; 0.0
2: differs in other angles; 1.7
3: differs in other angles; 9.9
4: differs in other angles; 11.2
5: differs in other angles; 19.8